# Computed proton affinities (isolated molecules, 298.15 K, from a machine-learned potential, ±1.7 kJ/mol)

## N#CC#[N+][O-]

ion formed: atom, proton affinity (kJ/mol)
[NH+]#CC#[N+][O-]: N, 723.9

## N#CCC#[N+][O-]

[NH+]#CCC#[N+][O-]: N, 738.4